Reaction enthalpies from bond strengths (calculated, gas phase, 298.15 K, bond dissociation enthalpies in kcal/mol, from a machine-learned potential, ±0.6 kcal/mol):

COC(=O)c1cc(C(F)(F)F)no1 + OO (hydrogen peroxide) -> COO (methyl hydroperoxide) + O=C(O)c1cc(C(F)(F)F)no1; broken O-C in COC(=O)c1cc(C(F)(F)F)no1 102.1, O-O in OO (hydrogen peroxide) 50.1; formed O-O in COO (methyl hydroperoxide) 44.1, C-O in O=C(O)c1cc(C(F)(F)F)no1 110.3; ΔH 152.2 - 154.4 = -2.2 kcal/mol